**Calculated electron affinities of radicals (gas phase, 298.15 K, machine-learned potential, ±0.5 kcal/mol)**

radical	anion	electron affinity (kcal/mol)
C#CCC=CC=C[NH]	C#CCC=CC=C[NH-]	34.8
[CH2]C(=O)C=CC=C	C=CC=CC([CH2-])=O	48.5
[CH2]C(=O)C=CC=CC=C	C=CC=CC=CC([CH2-])=O	50.2
C=C(C)C=CC=CC[O]	C=C(C)C=CC=CC[O-]	50.2
[C]#CCC=CC=CN	[C-]#CCC=CC=CN	72.2
C=CC=CC([O])=O	C=CC=CC(=O)[O-]	80.7